## Molecules in contact, computed (gas phase, best geometry found, against the relaxed molecules far apart, from a machine-learned potential, ±0.004 eV)

pair: interaction energy (eV) | closest contact
- CC#C[C@@H]1CS1 with uracil (O=c1cc[nH]c(=O)[nH]1): -0.404 | H···O 2.27 Å
- COCC(=N)[SiH3] with uracil (O=c1cc[nH]c(=O)[nH]1): -0.511 | N···H 1.90 Å
- acetate (CC(=O)[O-]) with indole (c1ccc2[nH]ccc2c1): -1.121 | O···H 1.59 Å
- O=CCC(=O)[SiH3] with furan (c1ccoc1): -0.220 | O···H 2.55 Å